**Reaction thermochemistry, calculated (isolated molecules, 298.15 K, ±3 kJ/mol)**

{"reaction": "C#Cc1cc(O)ccn1 + O[N+](=O)[O-] (nitric acid) = C#Cc1cc(O)c([N+](=O)[O-])cn1 + O (water)", "type": "nitration of the aromatic ring with nitric acid", "delta_h_kj_per_mol": -131.1, "delta_g_kj_per_mol": -123.5, "log10_k": 21.6}
{"reaction": "C#Cc1cc(O)ccn1 + O[N+](=O)[O-] (nitric acid) = C#Cc1nccc(O)c1[N+](=O)[O-] + O (water)", "type": "nitration of the aromatic ring with nitric acid", "delta_h_kj_per_mol": -110.3, "delta_g_kj_per_mol": -102.4, "log10_k": 17.9}
{"reaction": "C#Cc1cc(O)ccn1 + [H][H] (hydrogen) = C=Cc1cc(O)ccn1", "type": "hydrogenation of the C#C bond to C=C", "delta_h_kj_per_mol": -184.9, "delta_g_kj_per_mol": -147.4, "log10_k": 25.8}